Tautomeric equilibria, calculated (gas phase, 298.15 K, ±1.9 kJ/mol)

{"tautomer_a": "C=CC(OC)OC=CC(C)=O", "tautomer_b": "C=CC(OC)OC=CC(=C)O", "delta_h_a_to_b_kj_per_mol": 53, "delta_g_a_to_b_kj_per_mol": 55}
{"tautomer_a": "C=CC(OC=CB(O)O)[N+](=O)[O-]", "tautomer_b": "C=CC(OC=CB(O)O)=[N+]([O-])O", "delta_h_a_to_b_kj_per_mol": 44, "delta_g_a_to_b_kj_per_mol": 42}
{"tautomer_a": "C=CC(OC=CBr)C(C)=O", "tautomer_b": "C=C(O)C(=CC)OC=CBr", "delta_h_a_to_b_kj_per_mol": 26, "delta_g_a_to_b_kj_per_mol": 27}
{"tautomer_a": "C=CC(OC=CBr)C(C)=O", "tautomer_b": "C=CC(OC=CBr)C(=C)O", "delta_h_a_to_b_kj_per_mol": 49, "delta_g_a_to_b_kj_per_mol": 51}
{"tautomer_a": "C=CC(OC=CBr)C(C)=O", "tautomer_b": "CC=C(OC=CBr)C(C)=O", "delta_h_a_to_b_kj_per_mol": -19, "delta_g_a_to_b_kj_per_mol": -20}
{"tautomer_a": "C=CC(OC=CBr)C(C)=O", "tautomer_b": "C=CC(OC=CBr)=C(C)O", "delta_h_a_to_b_kj_per_mol": 19, "delta_g_a_to_b_kj_per_mol": 21}